## Bond strengths (calculated, gas phase, 298.15 K, ±0.02 eV)

### CC(C)(C)c1cc(O)ccn1

| bond | radicals formed | bond dissociation enthalpy (eV) |
| --- | --- | --- |
| C-C | [CH3] + C[C](C)c1cc(O)ccn1 | 3.314 |
| O-H | CC(C)(C)c1cc([O])ccn1 + [H] | 4.067 |
| C-C | C[C](C)C + Oc1c[c]ncc1 | 4.169 |
| C-H | [CH2]C(C)(C)c1cc(O)ccn1 + [H] | 4.431 |
| C-H | CC(C)(C)c1cc(O)c[c]n1 + [H] | 4.620 |
| C-H | CC(C)(C)c1[c]c(O)ccn1 + [H] | 4.869 |
| C-O | CC(C)(C)c1c[c]ccn1 + [OH] | 4.870 |
| C-H | CC(C)(C)c1cc(O)[c]cn1 + [H] | 4.954 |

### CC(C)(C)c1ccnc(-c2ccccc2)c1

| bond | radicals formed | bond dissociation enthalpy (eV) |
| --- | --- | --- |
| C-C | [CH3] + C[C](C)c1ccnc(-c2ccccc2)c1 | 3.323 |
| C-C | C[C](C)C + [c]1ccnc(-c2ccccc2)c1 | 4.286 |
| C-H | [CH2]C(C)(C)c1ccnc(-c2ccccc2)c1 + [H] | 4.441 |
| C-H | CC(C)(C)c1c[c]nc(-c2ccccc2)c1 + [H] | 4.628 |
| C-H | CC(C)(C)c1[c]c(-c2ccccc2)ncc1 + [H] | 4.785 |
| C-H | CC(C)(C)c1ccnc(-c2[c]cccc2)c1 + [H] | 4.823 |
| C-H | CC(C)(C)c1ccnc(-c2c[c]ccc2)c1 + [H] | 4.877 |
| C-H | CC(C)(C)c1[c]cnc(-c2ccccc2)c1 + [H] | 4.879 |
| C-H | CC(C)(C)c1ccnc(-c2cc[c]cc2)c1 + [H] | 4.892 |
| C-C | CC(C)(C)c1c[c]ncc1 + [c]1ccccc1 | 4.946 |

### CC(C)(C)c1ccnc(Br)c1

| bond | radicals formed | bond dissociation enthalpy (eV) |
| --- | --- | --- |
| C-C | [CH3] + C[C](C)c1ccnc(Br)c1 | 3.305 |
| C-Br | CC(C)(C)c1c[c]ncc1 + [Br] | 3.376 |
| C-C | C[C](C)C + Brc1c[c]ccn1 | 4.319 |
| C-H | [CH2]C(C)(C)c1ccnc(Br)c1 + [H] | 4.435 |
| C-H | CC(C)(C)c1c[c]nc(Br)c1 + [H] | 4.693 |
| C-H | CC(C)(C)c1[c]cnc(Br)c1 + [H] | 4.898 |
| C-H | CC(C)(C)c1[c]c(Br)ncc1 + [H] | 4.908 |